**Bond dissociation enthalpies (calculated, isolated molecules, 298.15 K, some bonds left out, machine-learned potential, ±0.5 kcal/mol)**

**C#CNc1cccnc1**

{"bond": "C-H", "radicals_formed": "[C]#CNc1cccnc1 + hydrogen atom ([H])", "bond_dissociation_enthalpy_kcal_per_mol": 117.1}
{"bond": "C-H", "radicals_formed": "C#CNc1[c]ccnc1 + hydrogen atom ([H])", "bond_dissociation_enthalpy_kcal_per_mol": 113.5}
{"bond": "C-H", "radicals_formed": "C#CNc1c[c]cnc1 + hydrogen atom ([H])", "bond_dissociation_enthalpy_kcal_per_mol": 113.1}
{"bond": "C-H", "radicals_formed": "C#CNc1cc[c]nc1 + hydrogen atom ([H])", "bond_dissociation_enthalpy_kcal_per_mol": 108.7}
{"bond": "C-N", "radicals_formed": "[C]#C + [NH]c1cccnc1", "bond_dissociation_enthalpy_kcal_per_mol": 107.2}
{"bond": "C-H", "radicals_formed": "C#CNc1[c]nccc1 + hydrogen atom ([H])", "bond_dissociation_enthalpy_kcal_per_mol": 106.2}
{"bond": "C-N", "radicals_formed": "C#C[NH] + [c]1cccnc1", "bond_dissociation_enthalpy_kcal_per_mol": 86.1}
{"bond": "N-H", "radicals_formed": "C#C[N]c1cccnc1 + hydrogen atom ([H])", "bond_dissociation_enthalpy_kcal_per_mol": 80.9}

**C#COCC1CCC1**

{"bond": "C-H", "radicals_formed": "[C]#COCC1CCC1 + hydrogen atom ([H])", "bond_dissociation_enthalpy_kcal_per_mol": 124.5}
{"bond": "C-O", "radicals_formed": "[C]#C + [O]CC1CCC1", "bond_dissociation_enthalpy_kcal_per_mol": 113.6}
{"bond": "C-H", "radicals_formed": "C#COCC1[CH]CC1 + hydrogen atom ([H])", "bond_dissociation_enthalpy_kcal_per_mol": 100.3}
{"bond": "C-H", "radicals_formed": "C#COCC1C[CH]C1 + hydrogen atom ([H])", "bond_dissociation_enthalpy_kcal_per_mol": 100.0}
{"bond": "C-H", "radicals_formed": "C#COC[C]1CCC1 + hydrogen atom ([H])", "bond_dissociation_enthalpy_kcal_per_mol": 98.9}
{"bond": "C-H", "radicals_formed": "C#CO[CH]C1CCC1 + hydrogen atom ([H])", "bond_dissociation_enthalpy_kcal_per_mol": 97.2}
{"bond": "C-C", "radicals_formed": "C#CO[CH2] + [CH]1CCC1", "bond_dissociation_enthalpy_kcal_per_mol": 91.8}
{"bond": "C-O", "radicals_formed": "C#C[O] + [CH2]C1CCC1", "bond_dissociation_enthalpy_kcal_per_mol": 52.1}

**C#CONC1CCCC1**

{"bond": "C-H", "radicals_formed": "[C]#CONC1CCCC1 + hydrogen atom ([H])", "bond_dissociation_enthalpy_kcal_per_mol": 123.6}
{"bond": "C-H", "radicals_formed": "C#CONC1[CH]CCC1 + hydrogen atom ([H])", "bond_dissociation_enthalpy_kcal_per_mol": 96.7}
{"bond": "C-H", "radicals_formed": "C#CONC1C[CH]CC1 + hydrogen atom ([H])", "bond_dissociation_enthalpy_kcal_per_mol": 96.6}
{"bond": "N-H", "radicals_formed": "C#CO[N]C1CCCC1 + hydrogen atom ([H])", "bond_dissociation_enthalpy_kcal_per_mol": 85.3}
{"bond": "C-O", "radicals_formed": "[C]#C + [O]NC1CCCC1", "bond_dissociation_enthalpy_kcal_per_mol": 81.8}
{"bond": "C-N", "radicals_formed": "C#CO[NH] + [CH]1CCCC1", "bond_dissociation_enthalpy_kcal_per_mol": 73.9}
{"bond": "N-O", "radicals_formed": "C#C[O] + [NH]C1CCCC1", "bond_dissociation_enthalpy_kcal_per_mol": 21.0}

**C#COc1nnon1**

{"bond": "C-H", "radicals_formed": "[C]#COc1nnon1 + hydrogen atom ([H])", "bond_dissociation_enthalpy_kcal_per_mol": 132.4}
{"bond": "C-O", "radicals_formed": "C#C[O] + [c]1nnon1", "bond_dissociation_enthalpy_kcal_per_mol": 69.1}

**C#CSC1CCCO1**

{"bond": "C-H", "radicals_formed": "[C]#CSC1CCCO1 + hydrogen atom ([H])", "bond_dissociation_enthalpy_kcal_per_mol": 119.9}
{"bond": "C-S", "radicals_formed": "[C]#C + [S]C1CCCO1", "bond_dissociation_enthalpy_kcal_per_mol": 108.3}
{"bond": "C-H", "radicals_formed": "C#CSC1C[CH]CO1 + hydrogen atom ([H])", "bond_dissociation_enthalpy_kcal_per_mol": 98.2}
{"bond": "C-H", "radicals_formed": "C#CSC1[CH]CCO1 + hydrogen atom ([H])", "bond_dissociation_enthalpy_kcal_per_mol": 97.2}
{"bond": "C-H", "radicals_formed": "C#CSC1CC[CH]O1 + hydrogen atom ([H])", "bond_dissociation_enthalpy_kcal_per_mol": 95.0}
{"bond": "C-H", "radicals_formed": "C#CS[C]1CCCO1 + hydrogen atom ([H])", "bond_dissociation_enthalpy_kcal_per_mol": 92.6}
{"bond": "C-S", "radicals_formed": "C#C[S] + [CH]1CCCO1", "bond_dissociation_enthalpy_kcal_per_mol": 61.4}

**C#CSc1nnno1**

{"bond": "C-H", "radicals_formed": "[C]#CSc1nnno1 + hydrogen atom ([H])", "bond_dissociation_enthalpy_kcal_per_mol": 127.7}
{"bond": "C-S", "radicals_formed": "[C]#C + [S]c1nnno1", "bond_dissociation_enthalpy_kcal_per_mol": 104.6}

**C#Cc1[nH]ccc1S**

{"bond": "C-C", "radicals_formed": "[C]#C + Sc1[c][nH]cc1", "bond_dissociation_enthalpy_kcal_per_mol": 148.9}
{"bond": "C-H", "radicals_formed": "C#Cc1[nH]c[c]c1S + hydrogen atom ([H])", "bond_dissociation_enthalpy_kcal_per_mol": 120.4}
{"bond": "C-H", "radicals_formed": "C#Cc1[nH][c]cc1S + hydrogen atom ([H])", "bond_dissociation_enthalpy_kcal_per_mol": 119.9}
{"bond": "C-H", "radicals_formed": "[C]#Cc1[nH]ccc1S + hydrogen atom ([H])", "bond_dissociation_enthalpy_kcal_per_mol": 117.1}
{"bond": "C-S", "radicals_formed": "C#Cc1[c]cc[nH]1 + sulfanyl radical ([SH])", "bond_dissociation_enthalpy_kcal_per_mol": 94.8}
{"bond": "N-H", "radicals_formed": "C#CC1=C(S)C=C[N]1 + hydrogen atom ([H])", "bond_dissociation_enthalpy_kcal_per_mol": 89.6}
{"bond": "S-H", "radicals_formed": "C#Cc1[nH]ccc1[S] + hydrogen atom ([H])", "bond_dissociation_enthalpy_kcal_per_mol": 76.8}

**C#Cc1c[nH]c(N)c1**

{"bond": "C-C", "radicals_formed": "[C]#C + Nc1c[c]c[nH]1", "bond_dissociation_enthalpy_kcal_per_mol": 147.0}
{"bond": "C-H", "radicals_formed": "[C]#Cc1c[nH]c(N)c1 + hydrogen atom ([H])", "bond_dissociation_enthalpy_kcal_per_mol": 124.8}
{"bond": "C-H", "radicals_formed": "C#Cc1[c]c(N)[nH]c1 + hydrogen atom ([H])", "bond_dissociation_enthalpy_kcal_per_mol": 120.5}
{"bond": "C-H", "radicals_formed": "C#Cc1[c][nH]c(N)c1 + hydrogen atom ([H])", "bond_dissociation_enthalpy_kcal_per_mol": 119.7}
{"bond": "C-N", "radicals_formed": "C#Cc1c[c][nH]c1 + amino radical ([NH2])", "bond_dissociation_enthalpy_kcal_per_mol": 109.0}
{"bond": "N-H", "radicals_formed": "C#Cc1c[nH]c([NH])c1 + hydrogen atom ([H])", "bond_dissociation_enthalpy_kcal_per_mol": 79.2}
{"bond": "N-H", "radicals_formed": "C#CC1=C[N]C(N)=C1 + hydrogen atom ([H])", "bond_dissociation_enthalpy_kcal_per_mol": 78.0}